# Geometry, calculated (isolated molecules, Å, at the energy minimum)

16
C4H9BrO2
O 1.0522 0.1514 -0.2767
Br 1.8135 2.3685 1.2674
C -0.9899 -1.0624 0.0251
H -0.7033 -1.8123 -0.7133
H -0.3741 0.7299 -1.6667
H 2.7080 0.0750 0.9375
C 0.2373 -0.5002 0.7046
H -2.0113 0.8317 0.0497
H -0.0470 0.2341 1.4626
C 2.1858 0.7222 0.2354
H 2.8191 1.0413 -0.5818
H 0.8278 -1.2865 1.1832
H -2.8124 -0.4102 -0.9123
H -1.5842 -1.5621 0.7936
O -1.2803 0.4755 -1.8591
C -1.8412 0.0040 -0.6491
SMILES: OCCCOCBr

26
C12H12N2
H -1.1277 -1.7694 3.2849
C 2.4224 0.4657 0.3365
C 1.4594 0.8101 -0.7701
H 3.3890 0.9450 0.3361
H 0.4898 0.5223 -3.2779
H -1.1099 2.5727 1.0921
H 1.7756 1.5698 -1.4721
H -0.2107 -1.7806 -4.0595
H 0.2792 -1.0301 -0.6533
C 0.1873 -0.2637 -2.5956
C 0.0729 0.8065 1.4485
H 2.4265 -0.5628 0.6662
C -1.0687 1.6000 1.5640
C -1.0958 -0.8093 2.7863
H -3.0474 1.7405 2.3812
H 1.4126 2.3619 0.7818
N -1.3021 -3.2139 -1.4931
C -1.0453 -2.3834 -2.2548
H 0.8952 -1.0954 2.0598
N -2.1901 -0.0554 2.8973
H -1.6246 -0.8766 -3.5653
C 0.5956 -0.2407 -1.3273
C -0.6983 -1.3216 -3.1977
C 1.2262 1.3038 0.6573
C 0.0452 -0.4288 2.0875
C -2.1563 1.1332 2.2870
SMILES: N#CC/C=C/[C@@H]1C[C@@H]1c1ccncc1

26
C12H12N2
C -1.8842 -1.3468 1.8048
C -1.9056 -1.8810 3.0871
C 0.3703 -2.0716 1.6361
H 1.9114 3.5875 -2.9139
C 1.0027 3.3730 -2.3495
C 0.6915 4.5589 -1.5451
C -0.6776 -0.8751 -0.3230
H -0.1792 -1.4969 -2.3926
H 0.1979 3.2230 -3.0680
H 1.3919 -0.1404 -0.0937
C 0.5722 -0.1513 -0.8002
H 1.3104 -2.1822 1.1125
H -0.3839 1.0530 -2.3490
H 1.0902 -3.0662 3.3934
H -2.8049 -1.8161 3.6860
C 0.1989 -1.4842 -1.3810
H -1.6123 -0.4514 -0.6651
H 1.9751 2.1787 -0.7604
C 0.2486 -2.5727 2.9243
C -0.7219 -1.4376 1.0435
C 0.4161 1.0631 -1.6132
N 0.4528 5.4872 -0.8990
N -0.8650 -2.4909 3.6579
C 1.1806 2.1483 -1.4966
H -2.7664 -0.8651 1.4058
H 0.7905 -2.3430 -1.1012
SMILES: N#CC/C=C/[C@@H]1C[C@H]1c1ccncc1

17
C7H7BrN2
C -0.0723 2.1641 0.6950
N 1.2052 -0.2252 0.7509
C 0.0739 -0.0101 0.0485
Br 3.2638 0.5135 2.4126
C -1.7430 -0.8818 -1.4945
H -0.2726 -3.1585 -1.2767
H 1.0377 -2.4789 -0.1487
C 1.6769 0.7936 1.4233
C -0.4845 -1.1407 -0.7242
N -0.5862 1.1481 -0.0054
H 1.4949 2.8733 2.0082
H -0.6111 3.1013 0.6469
C 1.0818 2.0516 1.4468
H -2.5411 -0.5476 -0.8331
H -1.5942 -0.0887 -2.2258
C 0.1314 -2.3286 -0.7148
H -2.0608 -1.7856 -2.0090
SMILES: C=C(C)c1nccc(Br)n1

24
C11H9NO2S
H 3.5259 -1.1798 -0.9944
C 3.0661 -1.3599 1.0939
S -4.4531 2.5740 -0.4138
H 0.0427 -0.7118 2.4869
C 0.8152 -0.8207 1.7400
H -4.1154 3.7971 0.0095
H -1.1405 -0.6933 -1.9353
C 0.5009 -0.5363 0.4096
H -3.3831 0.0805 -0.9882
C 2.0904 -1.2309 2.0865
C -1.2519 0.2168 -1.3419
N 5.4584 -2.1331 1.7281
C 1.4806 -0.6660 -0.5745
H -2.9478 0.8735 -2.4982
O -1.8353 2.8416 -0.6060
O -1.7239 -0.0105 0.9760
H 2.3405 -1.4512 3.1137
C -2.7769 2.1195 -0.8047
C 2.7624 -1.0779 -0.2376
C -0.8947 -0.0985 0.0948
H 1.2541 -0.4467 -1.6074
H -0.5406 0.9453 -1.7321
C -2.6643 0.7551 -1.4506
C 4.3902 -1.7867 1.4456
SMILES: N#Cc1ccc(C(=O)CCC(=O)S)cc1